Electron affinities of radicals (computed, gas phase, 298.15 K, from a machine-learned potential, ±0.02 eV)

radical	anion	electron affinity (eV)
[NH]C1C=C1	[NH-]C1C=C1	0.909
[NH]CCC(N)CC(=O)O	[NH-]CCC(N)CC(=O)O	1.167
NCCC(N)[CH]C(=O)O	NCCC(N)[CH-]C(=O)O	2.083
NCCC(N)CC([O])=O	NCCC(N)CC(=O)[O-]	3.621